# Enthalpies of isomers, calculated (isolated molecules, 298.15 K)

## C15H20FN3O2 (±0.013 eV)

| isomer | ΔH relative to the lowest isomer listed (eV) |
| --- | --- |
| CC(=O)N[C@]1(C(=O)Nc2cccc(C)c2)CCN[C@H](F)C1 | 0.000 |
| CC(=O)N[C@]1(C(=O)Nc2cccc(C)c2)CCN[C@@H](F)C1 | 0.073 |

## C9H11NO2S (±0.02 eV)

| isomer | ΔH relative to the lowest isomer listed (eV) |
| --- | --- |
| NS(=O)(=O)[C@H]1CCc2ccccc21 | 0.000 |
| COC(=O)c1cccc(NCS)c1 | 0.145 |
| Cc1ccc([C@H](NS)C(=O)O)cc1 | 0.123 |
| O=CN(CS)COc1ccccc1 | 0.623 |

## C13H22N4O (±0.012 eV)

| isomer | ΔH relative to the lowest isomer listed (eV) |
| --- | --- |
| C[C@H](CC(C)(C)c1nnon1)[C@H]1C[C@@H]2NCC[C@H]12 | 0.040 |
| C[C@H](CC(C)(C)c1nnon1)[C@H]1C[C@H]2NCC[C@@H]12 | 0.000 |

## C10H12OS (±0.01 eV)

| isomer | ΔH relative to the lowest isomer listed (eV) |
| --- | --- |
| CC/C=C\[C@H](C=O)c1cccs1 | 0.032 |
| CC/C=C/[C@H](C=O)c1cccs1 | 0.000 |

## C7H7F3N2 (±0.02 eV)

| isomer | ΔH relative to the lowest isomer listed (eV) |
| --- | --- |
| FC(F)(F)c1cc(C2CC2)[nH]n1 | 1.301 |
| CCc1nccc(C(F)(F)F)n1 | 0.000 |
| NCc1cnccc1C(F)(F)F | 0.249 |
| NCc1cncc(C(F)(F)F)c1 | 0.194 |
| FC(F)(F)c1nc(C2CC2)c[nH]1 | 0.888 |
| FC(F)(F)c1cc(C2CC2)n[nH]1 | 1.323 |
| CC#CC[C@](N)(C#N)C(F)(F)F | 1.864 |
| C=C(C)c1cc(C(F)(F)F)[nH]n1 | 0.867 |
| NCc1ccncc1C(F)(F)F | 0.223 |
| C=C[C@H](N/C=C\C#N)C(F)(F)F | 1.256 |
| CC#C[C@](N)(C#N)CC(F)(F)F | 1.998 |
| C=C(C)c1cc(C(F)(F)F)n[nH]1 | 0.842 |

## C14H26N2O4 (±0.013 eV)

| isomer | ΔH relative to the lowest isomer listed (eV) |
| --- | --- |
| CO[C@H]1N[C@H](C)CN1C(=O)O[C@@H]1C[C@H](C(C)(C)C)CO1 | 0.000 |
| CO[C@H]1N[C@H](C)CN1C(=O)O[C@H]1C[C@@H](C(C)(C)C)CO1 | 0.030 |
| CO[C@H]1N[C@H](C)CN1C(=O)O[C@H]1C[C@H](C(C)(C)C)CO1 | 0.010 |
| CO[C@H]1N[C@H](C)CN1C(=O)O[C@@H]1C[C@@H](C(C)(C)C)CO1 | 0.010 |

## C5H7FO4S (±0.02 eV)

| isomer | ΔH relative to the lowest isomer listed (eV) |
| --- | --- |
| CS(=O)(=O)[C@H]1C[C@H](F)OC1=O | 0.000 |
| CS(=O)(=O)/C=C/C(=O)OCF | 0.989 |
| CS(=O)(=O)C(=O)CC(=O)CF | 1.164 |
| CS(=O)(=O)/C(O)=C/C(=O)CF | 1.141 |

## C9H10F3N3O2 (±0.012 eV)

| isomer | ΔH relative to the lowest isomer listed (eV) |
| --- | --- |
| CC(=O)[C@H]1C[C@H](OC(F)(F)F)Nc2cn[nH]c21 | 0.000 |
| CC(=O)[C@H]1C[C@@H](OC(F)(F)F)Nc2cn[nH]c21 | 0.046 |